Proton affinities, calculated (gas phase, 298.15 K, ±0.7 kcal/mol)

**OB(O)OB(O)C(=Cc1ccns1)c1ccsn1**

ion formed	atom	proton affinity (kcal/mol)
OB(O)OB(O)C(=Cc1ccns1)c1ccs[nH+]1	N	221.7
OB(O)OB(O)C(=Cc1cc[nH+]s1)c1ccsn1	N	216.2
OB(O)[OH+]B(O)C(=Cc1ccns1)c1ccsn1	O	190.8

**OB(O)ONc1ccc(NCCc2onc3c2OCN3)nc1**

ion formed	atom	proton affinity (kcal/mol)
OB(O)ONc1ccc(NCCc2onc3c2OCN3)[nH+]c1	N	238.5
OB(O)ONc1ccc([NH2+]CCc2onc3c2OCN3)nc1	N	228.4
OB(O)O[NH2+]c1ccc(NCCc2onc3c2OCN3)nc1	N	223.9
OB(O)ONc1ccc(NCCc2o[nH+]c3c2OCN3)nc1	N	214.3
OB(O)ONc1ccc(NCCc2onc3c2OC[NH2+]3)nc1	N	196.0
OB(O)ONc1ccc(NCCc2onc3c2[OH+]CN3)nc1	O	172.2

**OB(O)Oc1cnns1**

ion formed	atom	proton affinity (kcal/mol)
OB(O)Oc1c[nH+]ns1	N	217.3
OB(O)Oc1cn[nH+]s1	N	214.3
OB(O)[OH+]c1cnns1	O	168.7